Conformers (calculated, isolated molecules, atoms numbered as in the SMILES, hydrogens last, ±0.1 kcal/mol):

CONc1coc(C(F)(F)F)c1O[C@@H]1CCC[C@H]1NN

conformer: shape, ΔE (kcal/mol)
1: C1-O2-N3-C4 121°; O2-N3-C4-C5 -16°; O6-C7-C8-F9 -177°; C7-C12-O13-C14 -124°; C12-O13-C14-C15 174°, 0.00
2: C1-O2-N3-C4 -112°; O2-N3-C4-C5 6°; O6-C7-C8-F9 61°; C7-C12-O13-C14 75°; C12-O13-C14-C15 -144°, 0.38
3: C1-O2-N3-C4 124°; O2-N3-C4-C5 -17°; O6-C7-C8-F9 -60°; C7-C12-O13-C14 105°; C12-O13-C14-C15 -102°, 0.43
4: C1-O2-N3-C4 -116°; O2-N3-C4-C5 16°; O6-C7-C8-F9 47°; C7-C12-O13-C14 153°; C12-O13-C14-C15 -125°, 0.98
5: C1-O2-N3-C4 124°; O2-N3-C4-C5 -20°; O6-C7-C8-F9 176°; C7-C12-O13-C14 -83°; C12-O13-C14-C15 -73°, 1.54

C[P@@](/C=C(/NN)c1nccc(/C=N\O)c1O)CC(=O)O

1: C1-P2-C3-C4 171°; C3-C4-N5-N6 20°; C4-N5-N6-H26 38°; C3-C4-C7-N8 -103°; C10-C11-C12-N13 -15°; hydrogen bond O20-H···N8 1.93 Å, 0.00
2: C1-P2-C3-C4 -140°; C3-C4-N5-N6 -17°; C4-N5-N6-H26 81°; C3-C4-C7-N8 128°; C10-C11-C12-N13 -144°; hydrogen bond O16-H···O14 1.69 Å, 0.65
3: C1-P2-C3-C4 -144°; C3-C4-N5-N6 -16°; C4-N5-N6-H26 152°; C3-C4-C7-N8 126°; C10-C11-C12-N13 -14°, 0.82
4: C1-P2-C3-C4 -124°; C3-C4-N5-N6 -19°; C4-N5-N6-H26 82°; C3-C4-C7-N8 129°; C10-C11-C12-N13 1°, 2.46
5: C1-P2-C3-C4 -162°; C3-C4-N5-N6 -17°; C4-N5-N6-H26 80°; C3-C4-C7-N8 -42°; C10-C11-C12-N13 141°; hydrogen bond O16-H···O14 1.72 Å, 3.34

C[P@@](/C=C(\NN)c1nccc(/C=N\O)c1O)CC(=O)O

1: C1-P2-C3-C4 -146°; C3-C4-N5-N6 -115°; C4-N5-N6-H26 40°; C3-C4-C7-N8 30°; C10-C11-C12-N13 15°; hydrogen bond N6-H···O19 2.23 Å, 0.00
2: C1-P2-C3-C4 165°; C3-C4-N5-N6 163°; C4-N5-N6-H26 86°; C3-C4-C7-N8 -116°; C10-C11-C12-N13 -18°; hydrogen bond N6-H···N8 2.22 Å, 3.53
3: C1-P2-C3-C4 -40°; C3-C4-N5-N6 145°; C4-N5-N6-H26 78°; C3-C4-C7-N8 137°; C10-C11-C12-N13 20°; hydrogen bond O16-H···O19 1.97 Å, 4.44
4: C1-P2-C3-C4 -151°; C3-C4-N5-N6 135°; C4-N5-N6-H26 -64°; C3-C4-C7-N8 -17°; C10-C11-C12-N13 -8°, 5.07
5: C1-P2-C3-C4 -164°; C3-C4-N5-N6 19°; C4-N5-N6-H26 35°; C3-C4-C7-N8 42°; C10-C11-C12-N13 143°; hydrogen bond N6-H···O19 2.19 Å; hydrogen bond O16-H···O14 1.72 Å, 5.54